Computed conformers (isolated molecules, atoms numbered as in the SMILES, hydrogens last, machine-learned potential, ±0.004 eV)

O=S(=O)(CO)NCF:

conformer,shape,relative energy (eV)
1,O1-S2-C4-O5 -179°; S2-C4-O5-H11 -61°; O1-S2-N6-C7 39°; S2-N6-C7-F8 75°,0.000
2,O1-S2-C4-O5 67°; S2-C4-O5-H11 82°; O1-S2-N6-C7 -180°; S2-N6-C7-F8 77°,0.042
3,O1-S2-C4-O5 48°; S2-C4-O5-H11 67°; O1-S2-N6-C7 -38°; S2-N6-C7-F8 -85°,0.052
4,O1-S2-C4-O5 -40°; S2-C4-O5-H11 55°; O1-S2-N6-C7 41°; S2-N6-C7-F8 89°,0.092
5,O1-S2-C4-O5 57°; S2-C4-O5-H11 -59°; O1-S2-N6-C7 38°; S2-N6-C7-F8 81°,0.117

O=S(=O)(CO)NCS:

conformer,shape,relative energy (eV)
1,O1-S2-C4-O5 45°; S2-C4-O5-H11 -55°; O1-S2-N6-C7 145°; S2-N6-C7-S8 -83°; N6-C7-S8-H15 69°,0.000
2,O1-S2-C4-O5 -50°; S2-C4-O5-H11 60°; O1-S2-N6-C7 39°; S2-N6-C7-S8 -159°; N6-C7-S8-H15 64°,0.039
3,O1-S2-C4-O5 80°; S2-C4-O5-H11 54°; O1-S2-N6-C7 -146°; S2-N6-C7-S8 83°; N6-C7-S8-H15 -68°,0.063
4,O1-S2-C4-O5 73°; S2-C4-O5-H11 58°; O1-S2-N6-C7 5°; S2-N6-C7-S8 -81°; N6-C7-S8-H15 70°,0.072
5,O1-S2-C4-O5 46°; S2-C4-O5-H11 -54°; O1-S2-N6-C7 150°; S2-N6-C7-S8 178°; N6-C7-S8-H15 -64°,0.079